Conformers (computed, isolated molecules, atoms numbered as in the SMILES, hydrogens last, ±0.004 eV)

**CC(=O)N[C@@H]1CC[C@H](S(=O)(=O)CC(C)C)[C@@H](C(F)(F)F)C1**

{"conformer": "1", "shape": "C1-C2-N4-C5 -179°; C2-N4-C5-C6 63°; C7-C8-S9-O10 -168°; C8-S9-C12-C13 91°; S9-C12-C13-C14 -164°; N4 on C5 equatorial; S9 on C8 axial; C17 on C16 axial", "relative_energy_ev": 0.000}
{"conformer": "2", "shape": "C1-C2-N4-C5 177°; C2-N4-C5-C6 -160°; C7-C8-S9-O10 -90°; C8-S9-C12-C13 149°; S9-C12-C13-C14 65°; N4 on C5 axial; S9 on C8 equatorial; C17 on C16 equatorial", "relative_energy_ev": 0.002}
{"conformer": "3", "shape": "C1-C2-N4-C5 -176°; C2-N4-C5-C6 -75°; C7-C8-S9-O10 -56°; C8-S9-C12-C13 52°; S9-C12-C13-C14 63°", "relative_energy_ev": 0.077}
{"conformer": "4", "shape": "C1-C2-N4-C5 180°; C2-N4-C5-C6 -159°; C7-C8-S9-O10 161°; C8-S9-C12-C13 162°; S9-C12-C13-C14 66°; N4 on C5 axial; S9 on C8 equatorial; C17 on C16 equatorial", "relative_energy_ev": 0.117}
{"conformer": "5", "shape": "C1-C2-N4-C5 -175°; C2-N4-C5-C6 -156°; C7-C8-S9-O10 177°; C8-S9-C12-C13 165°; S9-C12-C13-C14 -169°", "relative_energy_ev": 0.122}

**CC(=O)N[C@@H]1CC[C@H](S(=O)(=O)CC(C)C)[C@H](C(F)(F)F)C1**

{"conformer": "1", "shape": "C1-C2-N4-C5 -175°; C2-N4-C5-C6 -155°; C7-C8-S9-O10 42°; C8-S9-C12-C13 -166°; S9-C12-C13-C14 -71°; N4 on C5 equatorial; S9 on C8 axial; C17 on C16 equatorial", "relative_energy_ev": 0.000}
{"conformer": "2", "shape": "C1-C2-N4-C5 -175°; C2-N4-C5-C6 -157°; C7-C8-S9-O10 -92°; C8-S9-C12-C13 160°; S9-C12-C13-C14 -173°; N4 on C5 equatorial; S9 on C8 axial; C17 on C16 equatorial", "relative_energy_ev": 0.001}
{"conformer": "3", "shape": "C1-C2-N4-C5 178°; C2-N4-C5-C6 -81°; C7-C8-S9-O10 -66°; C8-S9-C12-C13 160°; S9-C12-C13-C14 -173°; N4 on C5 equatorial; S9 on C8 axial; C17 on C16 equatorial", "relative_energy_ev": 0.098}
{"conformer": "4", "shape": "C1-C2-N4-C5 -177°; C2-N4-C5-C6 -139°; C7-C8-S9-O10 163°; C8-S9-C12-C13 169°; S9-C12-C13-C14 -85°; N4 on C5 equatorial; S9 on C8 axial; C17 on C16 equatorial", "relative_energy_ev": 0.141}
{"conformer": "5", "shape": "C1-C2-N4-C5 179°; C2-N4-C5-C6 -79°; C7-C8-S9-O10 170°; C8-S9-C12-C13 50°; S9-C12-C13-C14 62°; hydrogen bond N4-H···O11 2.01 Å", "relative_energy_ev": 0.222}

**FC(F)(F)[C@@]12CCN[C@@H]1CSC2**

{"conformer": "1", "shape": "F1-C2-C5-C6 70°", "relative_energy_ev": 0.000}
{"conformer": "2", "shape": "F1-C2-C5-C6 70°", "relative_energy_ev": 0.159}
{"conformer": "3", "shape": "F1-C2-C5-C6 -58°", "relative_energy_ev": 0.194}

**C[Si](C)(C)CC(=O)C(=O)CC1CCC1**

{"conformer": "1", "shape": "C1-Si2-C5-C6 170°; Si2-C5-C6-O7 87°; C5-C6-C8-O9 -7°; C6-C8-C10-C11 -172°; C8-C10-C11-C12 174°", "relative_energy_ev": 0.000}
{"conformer": "2", "shape": "C1-Si2-C5-C6 49°; Si2-C5-C6-O7 85°; C5-C6-C8-O9 -4°; C6-C8-C10-C11 177°; C8-C10-C11-C12 -174°", "relative_energy_ev": 0.008}
{"conformer": "3", "shape": "C1-Si2-C5-C6 -72°; Si2-C5-C6-O7 -91°; C5-C6-C8-O9 4°; C6-C8-C10-C11 76°; C8-C10-C11-C12 65°", "relative_energy_ev": 0.014}
{"conformer": "4", "shape": "C1-Si2-C5-C6 50°; Si2-C5-C6-O7 83°; C5-C6-C8-O9 3°; C6-C8-C10-C11 76°; C8-C10-C11-C12 168°", "relative_energy_ev": 0.023}
{"conformer": "5", "shape": "C1-Si2-C5-C6 -49°; Si2-C5-C6-O7 -86°; C5-C6-C8-O9 5°; C6-C8-C10-C11 173°; C8-C10-C11-C12 -74°", "relative_energy_ev": 0.030}

**C=CCc1ccc([SiH3])[nH]1**

{"conformer": "1", "shape": "C1-C2-C3-C4 115°; C2-C3-C4-C5 133°", "relative_energy_ev": 0.000}
{"conformer": "2", "shape": "C1-C2-C3-C4 114°; C2-C3-C4-C5 134°", "relative_energy_ev": 0.015}
{"conformer": "3", "shape": "C1-C2-C3-C4 -6°; C2-C3-C4-C5 104°", "relative_energy_ev": 0.038}
{"conformer": "4", "shape": "C1-C2-C3-C4 120°; C2-C3-C4-C5 -25°", "relative_energy_ev": 0.057}
{"conformer": "5", "shape": "C1-C2-C3-C4 -122°; C2-C3-C4-C5 85°", "relative_energy_ev": 0.090}

**C1CC[C@@H]2C[C@@H]3CCOC[C@@H]3CC[C@@H]2C1**

{"conformer": "1", "shape": "C5 on C4 axial; C13 on C14 equatorial; C5 on C6 axial; C12 on C11 equatorial", "relative_energy_ev": 0.000}
{"conformer": "2", "shape": "C5 on C4 equatorial; C13 on C14 axial; C5 on C6 axial; C12 on C11 equatorial", "relative_energy_ev": 0.114}
{"conformer": "3", "shape": "differs in other angles", "relative_energy_ev": 0.163}
{"conformer": "4", "shape": "differs in other angles", "relative_energy_ev": 0.173}
{"conformer": "5", "shape": "differs in other angles", "relative_energy_ev": 0.216}